## Reaction enthalpies from bond strengths (calculated, gas phase, 298.15 K, bond dissociation enthalpies in kJ/mol, ±2 kJ/mol)

N#CCC1COOC1 + F → FCC1COOC1 + C#N
Broken: C-C in N#CCC1COOC1 503, F-H in F 570
Formed: C-F in FCC1COOC1 471, C-H in C#N 528
ΔH = 1073 - 999 = 74 kJ/mol

N#CC1CC(=O)N(Cc2ccccc2)C1 + O → N#CC1CC(=O)N(O)C1 + Cc1ccccc1
Broken: N-C in N#CC1CC(=O)N(Cc2ccccc2)C1 353, O-H in O 496
Formed: N-O in N#CC1CC(=O)N(O)C1 290, C-H in Cc1ccccc1 375
ΔH = 849 - 665 = 184 kJ/mol